Conformers (computed, isolated molecules, atoms numbered as in the SMILES, hydrogens last, machine-learned potential, ±0.4 kJ/mol)

C#Cc1cccc(CCN(C)C)c1:

| conformer | shape | relative energy (kJ/mol) |
| --- | --- | --- |
| 1 | C6-C7-C8-C9 91°; C7-C8-C9-N10 -174°; C8-C9-N10-C11 170° | 0.00 |
| 2 | C6-C7-C8-C9 88°; C7-C8-C9-N10 175°; C8-C9-N10-C11 68° | 0.10 |
| 3 | C6-C7-C8-C9 79°; C7-C8-C9-N10 -67°; C8-C9-N10-C11 164° | 1.56 |
| 4 | C6-C7-C8-C9 97°; C7-C8-C9-N10 66°; C8-C9-N10-C11 74° | 1.69 |

O/C=C/C=C/C=C/c1ccc(C(F)(F)F)cc1:

| conformer | shape | relative energy (kJ/mol) |
| --- | --- | --- |
| 1 | H18-O1-C2-C3 0°; C2-C3-C4-C5 -180°; C4-C5-C6-C7 180°; C6-C7-C8-C9 178°; C10-C11-C12-F13 12° | 0.00 |
| 2 | H18-O1-C2-C3 -179°; C2-C3-C4-C5 -180°; C4-C5-C6-C7 180°; C6-C7-C8-C9 175°; C10-C11-C12-F13 75° | 4.08 |
| 3 | H18-O1-C2-C3 3°; C2-C3-C4-C5 30°; C4-C5-C6-C7 -179°; C6-C7-C8-C9 5°; C10-C11-C12-F13 171° | 13.34 |
| 4 | H18-O1-C2-C3 1°; C2-C3-C4-C5 178°; C4-C5-C6-C7 -28°; C6-C7-C8-C9 166°; C10-C11-C12-F13 73° | 14.18 |
| 5 | H18-O1-C2-C3 -173°; C2-C3-C4-C5 31°; C4-C5-C6-C7 -180°; C6-C7-C8-C9 5°; C10-C11-C12-F13 -15° | 17.51 |